Distorted molecules, computed positions (bohr) and forces (hartree/bohr, ±0.00018). Atoms in the order of the SMILES, hydrogens last

# CN(C)COC(=O)/C=C\[SiH3]

Energy above the relaxed shape: 0.0162 hartree

| atom | x (bohr) | y (bohr) | z (bohr) | Fx (hartree/bohr) | Fy (hartree/bohr) | Fz (hartree/bohr) |
| --- | --- | --- | --- | --- | --- | --- |
| C1 | -4.382 | 1.956 | 3.586 | 0.0377 | -0.0034 | 0.0101 |
| N2 | -4.358 | 1.992 | 0.841 | -0.0081 | -0.0536 | 0.0270 |
| C3 | -4.121 | 4.370 | -0.211 | 0.0279 | 0.0397 | -0.0032 |
| C4 | -2.848 | 0.088 | -0.203 | 0.0095 | -0.0085 | 0.0040 |
| O5 | -0.084 | 0.674 | 0.301 | -0.0282 | 0.0083 | 0.0082 |
| C6 | 1.500 | -0.986 | -0.553 | -0.0021 | -0.0391 | -0.0331 |
| O7 | 0.955 | -2.860 | -1.845 | -0.0030 | 0.0171 | 0.0155 |
| C8 | 4.097 | -0.428 | 0.022 | 0.0104 | 0.0655 | 0.0449 |
| C9 | 6.006 | -1.803 | -0.698 | 0.0346 | -0.0415 | -0.0236 |
| Si10 | 5.573 | -4.822 | -2.623 | 0.0050 | 0.0003 | 0.0057 |
| H11 | -2.484 | 2.617 | 4.442 | -0.0259 | -0.0085 | -0.0127 |
| H12 | -4.751 | 0.051 | 4.304 | 0.0016 | 0.0029 | -0.0047 |
| H13 | -5.823 | 3.159 | 4.295 | -0.0131 | 0.0124 | 0.0039 |
| H14 | -4.219 | 4.258 | -2.203 | -0.0015 | -0.0015 | -0.0238 |
| H15 | -5.582 | 5.624 | 0.396 | -0.0115 | 0.0063 | 0.0065 |
| H16 | -2.284 | 5.279 | 0.254 | -0.0059 | -0.0011 | -0.0009 |
| H17 | -3.195 | -1.812 | 0.615 | 0.0012 | 0.0156 | -0.0025 |
| H18 | -3.013 | -0.029 | -2.234 | -0.0012 | 0.0023 | -0.0041 |
| H19 | 4.477 | 1.332 | 1.182 | -0.0096 | -0.0210 | -0.0149 |
| H20 | 7.980 | -1.291 | -0.252 | -0.0154 | 0.0012 | 0.0006 |
| H21 | 4.507 | -4.371 | -5.125 | -0.0025 | 0.0016 | -0.0038 |
| H22 | 8.197 | -5.744 | -3.071 | -0.0019 | 0.0005 | 0.0017 |
| H23 | 4.212 | -6.863 | -1.263 | 0.0019 | 0.0043 | -0.0010 |

# CC(=O)NCC(=O)OC(=O)CCO

Energy above the relaxed shape: 0.0280 hartree

| atom | x (bohr) | y (bohr) | z (bohr) | Fx (hartree/bohr) | Fy (hartree/bohr) | Fz (hartree/bohr) |
| --- | --- | --- | --- | --- | --- | --- |
| C1 | 4.616 | 0.789 | -2.215 | 0.0110 | -0.0079 | 0.0325 |
| C2 | 3.321 | 0.675 | 0.430 | 0.0449 | -0.0941 | -0.1135 |
| O3 | 2.853 | 2.430 | 1.583 | -0.0321 | 0.1301 | 0.0837 |
| N4 | 2.801 | -1.640 | 1.260 | -0.0176 | -0.0622 | 0.0106 |
| C5 | 1.591 | -1.984 | 3.698 | -0.0063 | 0.0126 | -0.0030 |
| C6 | -0.979 | -0.679 | 4.158 | 0.0175 | 0.0040 | -0.0130 |
| O7 | -1.705 | -0.135 | 6.207 | -0.0060 | -0.0008 | -0.0066 |
| O8 | -2.329 | 0.067 | 1.955 | 0.0013 | -0.0142 | 0.0166 |
| C9 | -2.714 | -1.739 | 0.133 | 0.0004 | 0.0305 | -0.0076 |
| O10 | -2.131 | -3.901 | 0.329 | -0.0003 | -0.0124 | 0.0033 |
| C11 | -3.925 | -0.497 | -2.152 | -0.0326 | -0.0285 | 0.0210 |
| C12 | -3.732 | 2.257 | -2.320 | 0.0494 | 0.0470 | -0.0111 |
| O13 | -0.999 | 3.048 | -2.548 | -0.0510 | -0.0181 | -0.0458 |
| H14 | 6.569 | 1.392 | -1.833 | -0.0072 | 0.0021 | -0.0044 |
| H15 | 4.733 | -1.041 | -3.114 | -0.0033 | -0.0037 | -0.0034 |
| H16 | 3.639 | 2.129 | -3.360 | -0.0048 | 0.0084 | -0.0073 |
| H17 | 2.851 | -3.223 | 0.120 | 0.0017 | 0.0235 | 0.0097 |
| H18 | 2.797 | -1.306 | 5.197 | 0.0024 | 0.0048 | 0.0039 |
| H19 | 1.254 | -3.946 | 4.055 | 0.0004 | -0.0128 | -0.0026 |
| H20 | -3.200 | -1.452 | -3.778 | 0.0040 | -0.0039 | -0.0115 |
| H21 | -6.001 | -0.955 | -2.013 | 0.0174 | -0.0006 | -0.0027 |
| H22 | -4.519 | 3.324 | -0.737 | -0.0031 | -0.0075 | -0.0026 |
| H23 | -4.529 | 2.953 | -4.096 | -0.0029 | -0.0033 | 0.0057 |
| H24 | -0.380 | 3.274 | -0.944 | 0.0167 | 0.0072 | 0.0481 |